Enthalpies of homolysis of CSCOCC=O (computed, gas phase, 298.15 K, ±0.4 kcal/mol)

bond: radicals formed, enthalpy of homolysis (kcal/mol)
C-S: [CH3] + O=CCOC[S], 74.2
C-S: C[S] + [CH2]OCC=O, 71.5
C-O: [CH2]SC + [O]CC=O, 79.5
C-O: CSC[O] + [CH2]C=O, 75.7
C-C: [CH2]OCSC + [CH]=O, 78.9
C-H: [CH2]SCOCC=O + [H], 94.7
C-H: CS[CH]OCC=O + [H], 93.7
C-H: CSCO[CH]C=O + [H], 83.9
C-H: CSCOC[C]=O + [H], 88.6